Conformers, calculated (isolated molecules, atoms numbered as in the SMILES, hydrogens last, ±0.1 kcal/mol):

CC(C)(C)CN(C=O)Cc1ccncc1:

| conformer | shape | relative energy (kcal/mol) |
| --- | --- | --- |
| 1 | C1-C2-C5-N6 63°; C2-C5-N6-C7 -96°; C5-N6-C7-O8 -173°; C5-N6-C9-C10 72°; N6-C9-C10-C11 -118° | 0.00 |
| 2 | C1-C2-C5-N6 -177°; C2-C5-N6-C7 -97°; C5-N6-C7-O8 -174°; C5-N6-C9-C10 67°; N6-C9-C10-C11 -122° | 0.02 |
| 3 | C1-C2-C5-N6 -58°; C2-C5-N6-C7 -96°; C5-N6-C7-O8 -174°; C5-N6-C9-C10 68°; N6-C9-C10-C11 49° | 0.06 |
| 4 | C1-C2-C5-N6 -55°; C2-C5-N6-C7 103°; C5-N6-C7-O8 175°; C5-N6-C9-C10 103°; N6-C9-C10-C11 41° | 0.87 |

CC(C)CN(C)C=O:

| conformer | shape | relative energy (kcal/mol) |
| --- | --- | --- |
| 1 | C1-C2-C4-N5 -177°; C2-C4-N5-C6 74°; C4-N5-C7-O8 1° | 0.00 |
| 2 | C1-C2-C4-N5 -178°; C2-C4-N5-C6 -105°; C4-N5-C7-O8 -2° | 0.47 |
| 3 | C1-C2-C4-N5 65°; C2-C4-N5-C6 97°; C4-N5-C7-O8 6° | 1.29 |
| 4 | C1-C2-C4-N5 -57°; C2-C4-N5-C6 100°; C4-N5-C7-O8 -179° | 1.40 |
| 5 | C1-C2-C4-N5 64°; C2-C4-N5-C6 -83°; C4-N5-C7-O8 -178° | 1.57 |

CC(C)CN(C=O)CC(=O)O:

| conformer | shape | relative energy (kcal/mol) |
| --- | --- | --- |
| 1 | C1-C2-C4-N5 177°; C2-C4-N5-C6 109°; C4-N5-C6-O7 -171°; C4-N5-C8-C9 97°; N5-C8-C9-O10 -117°; hydrogen bond O11-H···O7 1.76 Å | 0.00 |
| 2 | C1-C2-C4-N5 -62°; C2-C4-N5-C6 108°; C4-N5-C6-O7 174°; C4-N5-C8-C9 -99°; N5-C8-C9-O10 116°; hydrogen bond O11-H···O7 1.78 Å | 1.45 |
| 3 | C1-C2-C4-N5 175°; C2-C4-N5-C6 114°; C4-N5-C6-O7 175°; C4-N5-C8-C9 -75°; N5-C8-C9-O10 0° | 1.74 |
| 4 | C1-C2-C4-N5 -64°; C2-C4-N5-C6 99°; C4-N5-C6-O7 -177°; C4-N5-C8-C9 100°; N5-C8-C9-O10 -12° | 1.80 |

CC(C)CN(C=O)C[C@@H]1CO1:

| conformer | shape | relative energy (kcal/mol) |
| --- | --- | --- |
| 1 | C1-C2-C4-N5 60°; C2-C4-N5-C6 -110°; C4-N5-C6-O7 178°; C4-N5-C8-C9 -103°; N5-C8-C9-C10 153° | 0.00 |
| 2 | C1-C2-C4-N5 -59°; C2-C4-N5-C6 110°; C4-N5-C6-O7 1°; C4-N5-C8-C9 -60°; N5-C8-C9-C10 152° | 1.07 |
| 3 | C1-C2-C4-N5 62°; C2-C4-N5-C6 -114°; C4-N5-C6-O7 -178°; C4-N5-C8-C9 -101°; N5-C8-C9-C10 -97° | 1.11 |
| 4 | C1-C2-C4-N5 -178°; C2-C4-N5-C6 85°; C4-N5-C6-O7 177°; C4-N5-C8-C9 -81°; N5-C8-C9-C10 146° | 1.33 |
| 5 | C1-C2-C4-N5 175°; C2-C4-N5-C6 105°; C4-N5-C6-O7 -179°; C4-N5-C8-C9 -95°; N5-C8-C9-C10 -97° | 1.42 |

CC(C)CN(C=O)CC=O:

| conformer | shape | relative energy (kcal/mol) |
| --- | --- | --- |
| 1 | C1-C2-C4-N5 -174°; C2-C4-N5-C6 -113°; C4-N5-C6-O7 -176°; C4-N5-C8-C9 76°; N5-C8-C9-O10 -1° | 0.00 |
| 2 | C1-C2-C4-N5 -65°; C2-C4-N5-C6 102°; C4-N5-C6-O7 -178°; C4-N5-C8-C9 99°; N5-C8-C9-O10 -8° | 0.06 |
| 3 | C1-C2-C4-N5 -64°; C2-C4-N5-C6 109°; C4-N5-C6-O7 -177°; C4-N5-C8-C9 91°; N5-C8-C9-O10 -141° | 0.28 |
| 4 | C1-C2-C4-N5 62°; C2-C4-N5-C6 -105°; C4-N5-C6-O7 4°; C4-N5-C8-C9 72°; N5-C8-C9-O10 4° | 1.52 |
| 5 | C1-C2-C4-N5 -176°; C2-C4-N5-C6 81°; C4-N5-C6-O7 -4°; C4-N5-C8-C9 -70°; N5-C8-C9-O10 -3° | 1.61 |

CC(C)CN(C=O)CCCO:

| conformer | shape | relative energy (kcal/mol) |
| --- | --- | --- |
| 1 | C1-C2-C4-N5 58°; C2-C4-N5-C6 82°; C4-N5-C6-O7 178°; C4-N5-C8-C9 -85°; N5-C8-C9-C10 -62°; hydrogen bond O11-H···O7 1.93 Å | 0.00 |
| 2 | C1-C2-C4-N5 61°; C2-C4-N5-C6 68°; C4-N5-C6-O7 178°; C4-N5-C8-C9 94°; N5-C8-C9-C10 63°; hydrogen bond O11-H···O7 1.93 Å | 1.20 |
| 3 | C1-C2-C4-N5 60°; C2-C4-N5-C6 79°; C4-N5-C6-O7 -1°; C4-N5-C8-C9 -73°; N5-C8-C9-C10 -60° | 2.93 |
| 4 | C1-C2-C4-N5 170°; C2-C4-N5-C6 115°; C4-N5-C6-O7 170°; C4-N5-C8-C9 124°; N5-C8-C9-C10 -66° | 3.54 |
| 5 | C1-C2-C4-N5 175°; C2-C4-N5-C6 111°; C4-N5-C6-O7 180°; C4-N5-C8-C9 106°; N5-C8-C9-C10 -179° | 3.74 |